Geometry (calculated, gas phase, Å, at the energy minimum):

C=CCc1ccc([N+](=O)[O-])cc1, C9H9NO2

Rotational constants (GHz): 2.535, 0.478, 0.454

21
C9H9NO2
H -2.161 -1.409 1.471
C -1.583 -0.860 0.744
H 0.440 1.061 -1.934
C -1.760 -1.112 -0.608
H 0.776 2.306 1.511
H 1.160 2.615 -0.164
H 3.842 -0.341 0.819
C 2.825 -0.024 0.645
C 1.099 1.823 0.586
H -0.504 0.312 2.170
O -3.363 -2.699 -0.137
C -1.046 -0.437 -1.585
C -0.658 0.104 1.120
H 3.231 1.971 1.097
O -2.879 -2.328 -2.215
N -2.742 -2.123 -1.018
H -1.216 -0.664 -2.625
C 0.076 0.808 0.165
C -0.127 0.524 -1.186
C 2.477 1.253 0.796
H 2.111 -0.780 0.346

C=CCc1cccs1, C7H8S

Rotational constants (GHz): 4.213, 1.139, 0.944

16
C7H8S
C 0.747 0.991 0.096
C 0.326 -0.432 -0.125
H 0.029 2.732 2.096
H -1.100 1.944 -0.642
C 0.719 -1.283 -1.120
H 1.356 1.072 1.000
H -1.286 -3.529 0.367
H 0.312 -3.380 -1.712
H 1.412 -0.990 -1.896
H -1.485 3.397 1.272
S -0.783 -1.211 0.937
C -0.413 1.936 0.197
C -0.636 2.730 1.243
C -0.707 -2.677 0.053
H 1.383 1.273 -0.746
C 0.128 -2.573 -1.020